Conformers, computed (isolated molecules, atoms numbered as in the SMILES, hydrogens last, ±0.4 kJ/mol)

C=CCSC(=O)CC(C)C:

| conformer | shape | relative energy (kJ/mol) |
| --- | --- | --- |
| 1 | C1-C2-C3-S4 -117°; C2-C3-S4-C5 -81°; C3-S4-C5-O6 0°; S4-C5-C7-C8 -131°; C5-C7-C8-C9 64° | 0.00 |
| 2 | C1-C2-C3-S4 -117°; C2-C3-S4-C5 -83°; C3-S4-C5-O6 -1°; S4-C5-C7-C8 126°; C5-C7-C8-C9 174° | 0.23 |
| 3 | C1-C2-C3-S4 115°; C2-C3-S4-C5 79°; C3-S4-C5-O6 2°; S4-C5-C7-C8 -136°; C5-C7-C8-C9 64° | 0.26 |
| 4 | C1-C2-C3-S4 -111°; C2-C3-S4-C5 82°; C3-S4-C5-O6 6°; S4-C5-C7-C8 -144°; C5-C7-C8-C9 -172° | 0.40 |
| 5 | C1-C2-C3-S4 -113°; C2-C3-S4-C5 83°; C3-S4-C5-O6 3°; S4-C5-C7-C8 -77°; C5-C7-C8-C9 -59° | 2.83 |

C=CCSC(=O)CCCO:

| conformer | shape | relative energy (kJ/mol) |
| --- | --- | --- |
| 1 | C1-C2-C3-S4 -116°; C2-C3-S4-C5 -80°; C3-S4-C5-O6 -1°; S4-C5-C7-C8 165°; C5-C7-C8-C9 -79°; hydrogen bond O10-H···O6 2.26 Å | 0.00 |
| 2 | C1-C2-C3-S4 -112°; C2-C3-S4-C5 81°; C3-S4-C5-O6 8°; S4-C5-C7-C8 -155°; C5-C7-C8-C9 68° | 1.04 |
| 3 | C1-C2-C3-S4 117°; C2-C3-S4-C5 81°; C3-S4-C5-O6 -2°; S4-C5-C7-C8 146°; C5-C7-C8-C9 -67° | 1.31 |
| 4 | C1-C2-C3-S4 116°; C2-C3-S4-C5 120°; C3-S4-C5-O6 -2°; S4-C5-C7-C8 165°; C5-C7-C8-C9 -67° | 3.40 |
| 5 | C1-C2-C3-S4 -116°; C2-C3-S4-C5 -78°; C3-S4-C5-O6 -5°; S4-C5-C7-C8 -48°; C5-C7-C8-C9 -68° | 4.80 |